# Computed reaction enthalpies from bond strengths (isolated molecules, 298.15 K, bond dissociation enthalpies in kcal/mol, machine-learned potential, ±0.6 kcal/mol)

O=P(O)(O)OC=Cc1ccccc1 + C (methane) → COP(=O)(O)O (methyl phosphate) + C=Cc1ccccc1 (styrene): ΔH 6.8 kcal/mol
  broken: O-C in O=P(O)(O)OC=Cc1ccccc1 104.2, C-H in C (methane) 104.7
  formed: O-C in COP(=O)(O)O (methyl phosphate) 91.2, C-H in C=Cc1ccccc1 (styrene) 110.9